## Reaction thermochemistry (calculated, gas phase, 298.15 K, machine-learned potential, ±0.02 eV)

reaction: type; reaction enthalpy (eV); Gibbs energy of reaction (eV)
- C=CCC=CSC + Br (hydrogen bromide) → CSC=CCCCBr: addition of hydrogen bromide to the C=C bond; -0.769; -0.282
- C=CCC=O + Br (hydrogen bromide) → O=CCCCBr: addition of hydrogen bromide to the C=C bond; -0.815; -0.324
- C=CCCC(C)=O + Cl (hydrogen chloride) → CC(=O)CCCCCl: addition of hydrogen chloride to the C=C bond; -0.640; -0.161